**Calculated dissociation curves (gas phase, molecules kept rigid in the shapes that they have in contact, zero with the same shapes far apart, from a machine-learned potential, ±0.1 kcal/mol)**

CCCC(=O)F and Cl, O···Cl:

distance (Å),interaction energy (kcal/mol)
2.81,-2.1
3.01,-5.1
3.21,-5.7
3.41,-5.4
3.61,-4.7
3.91,-3.5
4.21,-2.6
4.71,-1.5
5.21,-0.9
6.21,-0.3
7.21,-0.1
9.21,0.0

C1CCOC1 and C1CCOC1, O···C:

distance (Å),interaction energy (kcal/mol)
2.91,-1.8
3.11,-4.0
3.31,-4.5
3.51,-4.3
3.71,-3.7
4.01,-2.8
4.31,-2.1
4.81,-1.2
5.31,-0.7
6.31,-0.3
7.31,-0.2
9.31,-0.1